Computed bond strengths of CC(=O)OCCCCO[N+](=O)[O-] (isolated molecules, 298.15 K, ±0.02 eV)

bond	radicals formed	bond dissociation enthalpy (eV)
N-O	CC(=O)OCCCC[O] + O=[N+][O-]	1.787
C-O	[CH2]CCCOC(C)=O + [O][N+](=O)[O-]	3.630
C-O	CC([O])=O + [CH2]CCCO[N+](=O)[O-]	3.873
C-C	[CH2]OC(C)=O + [CH2]CCO[N+](=O)[O-]	3.903
C-C	[CH2]CCOC(C)=O + [CH2]O[N+](=O)[O-]	3.937
C-C	[CH2]COC(C)=O + [CH2]CO[N+](=O)[O-]	3.970
C-C	[CH3] + O=[C]OCCCCO[N+](=O)[O-]	4.094
C-H	CC(=O)OCCC[CH]O[N+](=O)[O-] + [H]	4.257
C-H	CC(=O)O[CH]CCCO[N+](=O)[O-] + [H]	4.269
C-H	[CH2]C(=O)OCCCCO[N+](=O)[O-] + [H]	4.277
C-H	CC(=O)OC[CH]CCO[N+](=O)[O-] + [H]	4.315
C-H	CC(=O)OCC[CH]CO[N+](=O)[O-] + [H]	4.316
C-O	C[C]=O + [O]CCCCO[N+](=O)[O-]	4.336